**Bond strengths (computed, isolated molecules, 298.15 K, machine-learned potential, ±2 kJ/mol)**

**CC#CC(F)COC**

bond,radicals formed,bond dissociation enthalpy (kJ/mol)
C-C,[CH3] + [C]#CC(F)COC,530.2
C-C,[C]#CC + COC[CH]F,514.1
C-F,CC#C[CH]COC + [F],418.8
C-C,CC#C[CH]F + [CH2]OC,320.1
C-O,[CH2]C(F)C#CC + C[O],361.2
C-O,CC#CC(F)C[O] + [CH3],350.9
C-H,[CH2]C#CC(F)COC + [H],383.4
C-H,CC#C[C](F)COC + [H],370.7
C-H,CC#CC(F)[CH]OC + [H],394.9
C-H,[CH2]OCC(F)C#CC + [H],404.2

**O=[N+]([O-])N1CCOCC1**

bond,radicals formed,bond dissociation enthalpy (kJ/mol)
C-H,O=[N+]([O-])N1[CH]COCC1 + [H],395.4
C-H,O=[N+]([O-])N1C[CH]OCC1 + [H],408.0
N-N,O=[N+][O-] + C1COCC[N]1,199.6

**O=C1OC(c2ccccc2)CC1O**

bond,radicals formed,bond dissociation enthalpy (kJ/mol)
C-C,O=C1O[CH]CC1O + [c]1ccccc1,427.5
C-O,O=C1[CH]CC(c2ccccc2)O1 + [OH],377.6
C-H,O=C1O[C](c2ccccc2)CC1O + [H],357.8
C-H,O=C1OC(c2[c]cccc2)CC1O + [H],472.1
C-H,O=C1OC(c2c[c]ccc2)CC1O + [H],472.8
C-H,O=C1OC(c2cc[c]cc2)CC1O + [H],473.2
C-H,O=C1OC(c2ccccc2)[CH]C1O + [H],425.1
C-H,O=C1OC(c2ccccc2)C[C]1O + [H],357.0
O-H,[O]C1CC(c2ccccc2)OC1=O + [H],453.3

**O=Cc1cncc(CO)c1**

bond,radicals formed,bond dissociation enthalpy (kJ/mol)
C-C,[CH]=O + OCc1c[c]cnc1,410.7
C-C,O=Cc1c[c]cnc1 + [CH2]O,416.2
C-O,[CH2]c1cncc(C=O)c1 + [OH],339.9
C-H,O=[C]c1cncc(CO)c1 + [H],381.1
C-H,O=Cc1[c]ncc(CO)c1 + [H],450.6
C-H,O=Cc1cn[c]c(CO)c1 + [H],448.7
C-H,O=Cc1cncc([CH]O)c1 + [H],345.7
O-H,[O]Cc1cncc(C=O)c1 + [H],441.6
C-H,O=Cc1[c]c(CO)cnc1 + [H],474.9

**CN(C)C=Cc1ccccc1**

bond,radicals formed,bond dissociation enthalpy (kJ/mol)
C-N,[CH3] + C[N]C=Cc1ccccc1,265.4
C-N,C[N]C + [CH]=Cc1ccccc1,401.8
C-C,[CH]=CN(C)C + [c]1ccccc1,492.4
C-H,[CH2]N(C)C=Cc1ccccc1 + [H],378.2
C-H,CN(C)[C]=Cc1ccccc1 + [H],441.4
C-H,CN(C)C=[C]c1ccccc1 + [H],441.7
C-H,CN(C)C=Cc1[c]cccc1 + [H],471.3
C-H,CN(C)C=Cc1c[c]ccc1 + [H],469.3
C-H,CN(C)C=Cc1cc[c]cc1 + [H],472.8

**Cc1cnc(N)[nH]1**

bond,radicals formed,bond dissociation enthalpy (kJ/mol)
C-C,[CH3] + Nc1nc[c][nH]1,466.4
C-N,Cc1cn[c][nH]1 + [NH2],457.8
C-H,[CH2]c1cnc(N)[nH]1 + [H],361.4
C-H,Cc1[c]nc(N)[nH]1 + [H],492.9
N-H,Cc1cnc([NH])[nH]1 + [H],344.5
N-H,CC1=CN=C(N)[N]1 + [H],326.4

**NC(=O)c1cc(C(=O)O)no1**

bond,radicals formed,bond dissociation enthalpy (kJ/mol)
C-N,[NH2] + O=[C]c1cc(C(=O)O)no1,431.8
C-C,N[C]=O + O=C(O)c1c[c]on1,448.9
C-C,NC(=O)c1c[c]no1 + O=[C]O,445.6
C-O,NC(=O)c1cc([C]=O)no1 + [OH],459.2
N-H,[NH]C(=O)c1cc(C(=O)O)no1 + [H],482.0
C-H,NC(=O)c1[c]c(C(=O)O)no1 + [H],520.3
O-H,NC(=O)c1cc(C([O])=O)no1 + [H],467.2

**CS(=O)(=O)CC(=O)Nc1cccc(CO)c1**

bond,radicals formed,bond dissociation enthalpy (kJ/mol)
C-S,[CH3] + O=C(C[S](=O)=O)Nc1cccc(CO)c1,312.2
C-S,C[S](=O)=O + [CH2]C(=O)Nc1cccc(CO)c1,287.7
C-C,[CH2]S(C)(=O)=O + O=[C]Nc1cccc(CO)c1,381.0
C-N,CS(=O)(=O)C[C]=O + [NH]c1cccc(CO)c1,371.0
C-N,CS(=O)(=O)CC([NH])=O + OCc1c[c]ccc1,473.7
C-C,CS(=O)(=O)CC(=O)Nc1c[c]ccc1 + [CH2]O,415.2
C-O,[CH2]c1cccc(NC(=O)CS(C)(=O)=O)c1 + [OH],340.7
C-H,[CH2]S(=O)(=O)CC(=O)Nc1cccc(CO)c1 + [H],439.4
C-H,CS(=O)(=O)[CH]C(=O)Nc1cccc(CO)c1 + [H],415.7
N-H,CS(=O)(=O)CC(=O)[N]c1cccc(CO)c1 + [H],420.2
C-H,CS(=O)(=O)CC(=O)Nc1[c]ccc(CO)c1 + [H],475.7
C-H,CS(=O)(=O)CC(=O)Nc1c[c]cc(CO)c1 + [H],471.8
C-H,CS(=O)(=O)CC(=O)Nc1cc[c]c(CO)c1 + [H],474.7
C-H,CS(=O)(=O)CC(=O)Nc1cccc([CH]O)c1 + [H],355.8
O-H,CS(=O)(=O)CC(=O)Nc1cccc(C[O])c1 + [H],438.5
C-H,CS(=O)(=O)CC(=O)Nc1[c]c(CO)ccc1 + [H],474.0